**Tautomeric equilibria, calculated (isolated molecules, 298.15 K, ±2 kJ/mol)**

tautomer A: tautomer B, ΔH (A to B) (kJ/mol), ΔG (A to B) (kJ/mol)
N#Cc1ccc(C(N)=O)cn1: N#Cc1ccc(C(=N)O)cn1, 49, 51
CC(=O)NC1CC(C(C)(C)C)CCC1=O: CC(=O)NC1CC(C(C)(C)C)CC=C1O, 42, 44
CC(=O)NC1CC(C(C)(C)C)CCC1=O: CC(O)=NC1CC(C(C)(C)C)CC=C1O, 100, 104
CC(=O)NC1CC(C(C)(C)C)CCC1=O: C=C(O)NC1CC(C(C)(C)C)CCC1=O, 107, 111
CC(=O)NC1CC(C(C)(C)C)CCC1=O: CC(=O)NC1=C(O)CCC(C(C)(C)C)C1, 29, 33
C#Cc1nc2ccc(N(C)C)cc2[nH]1: C#Cc1nc2cc(N(C)C)ccc2[nH]1, 1, 2
S=C(CS)OCCl: S=CC(S)OCCl, 56, 55
S=C(CS)OCCl: SC=C(S)OCCl, 41, 41
C=CC(NC=CCN)P(C)C: C=CC(N=CCCN)P(C)C, -21, -21
CC(=O)Nc1cccnc1C=[N+]=[N-]: C=C(O)Nc1cccnc1C=[N+]=[N-], 94, 96
CC(Cl)CC(=O)O: CC(Cl)C=C(O)O, 101, 102
CCc1cnc(C(=O)OC)nc1: CC=c1cnc(=C(O)OC)nc1, 132, 133